Conformers (computed, gas phase, atoms numbered as in the SMILES, hydrogens last, ±0.4 kJ/mol):

CC(=O)Cc1ccc(CCO)s1:

| conformer | shape | ΔE (kJ/mol) |
| --- | --- | --- |
| 1 | C1-C2-C4-C5 63°; C2-C4-C5-C6 70°; C7-C8-C9-C10 93°; C8-C9-C10-O11 -61°; C9-C10-O11-H24 56° | 0.0 |
| 2 | C1-C2-C4-C5 -175°; C2-C4-C5-C6 -102°; C7-C8-C9-C10 96°; C8-C9-C10-O11 65°; C9-C10-O11-H24 -67° | 3.3 |
| 3 | C1-C2-C4-C5 50°; C2-C4-C5-C6 -110°; C7-C8-C9-C10 107°; C8-C9-C10-O11 -179°; C9-C10-O11-H24 -179° | 4.9 |
| 4 | C1-C2-C4-C5 61°; C2-C4-C5-C6 68°; C7-C8-C9-C10 95°; C8-C9-C10-O11 -180°; C9-C10-O11-H24 179° | 5.9 |
| 5 | C1-C2-C4-C5 63°; C2-C4-C5-C6 72°; C7-C8-C9-C10 -92°; C8-C9-C10-O11 -180°; C9-C10-O11-H24 -177° | 6.2 |

CN(C)CC(=O)C(=O)O:

| conformer | shape | ΔE (kJ/mol) |
| --- | --- | --- |
| 1 | C1-N2-C4-C5 165°; N2-C4-C5-O6 3°; C4-C5-C7-O8 0°; C5-C7-O9-H18 0°; hydrogen bond O9-H···O6 2.02 Å | 0.0 |
| 2 | C1-N2-C4-C5 -66°; N2-C4-C5-O6 0°; C4-C5-C7-O8 0°; C5-C7-O9-H18 0°; hydrogen bond O9-H···O6 2.02 Å | 1.6 |
| 3 | C1-N2-C4-C5 -148°; N2-C4-C5-O6 -97°; C4-C5-C7-O8 12°; C5-C7-O9-H18 -1°; hydrogen bond O9-H···O6 2.03 Å | 1.7 |
| 4 | C1-N2-C4-C5 -71°; N2-C4-C5-O6 132°; C4-C5-C7-O8 -157°; C5-C7-O9-H18 3°; hydrogen bond O9-H···N2 1.73 Å | 4.3 |
| 5 | C1-N2-C4-C5 166°; N2-C4-C5-O6 3°; C4-C5-C7-O8 2°; C5-C7-O9-H18 -179° | 11.8 |